Calculated positions (nm) and forces (kJ/mol/nm, ±9), distorted molecules. Atoms in the order of the SMILES, hydrogens last

# C=C/N=C/C=C/C(C)=O

Energy above the relaxed shape: 42.4 kJ/mol

18
positions, forces
C 0.1935 0.3183 0.2122 -1790 -207 -707
C 0.1890 0.1924 0.1726 -961 -802 -1119
N 0.0804 0.1419 0.0931 316 3656 1472
C 0.0836 0.0243 0.0572 2232 -4628 -263
C -0.0191 -0.0379 -0.0238 57 -1248 -292
C -0.0182 -0.1676 -0.0674 -469 2311 615
C -0.1286 -0.2275 -0.1481 1158 1901 1014
C -0.2457 -0.1440 -0.1885 -207 -408 -369
O -0.1137 -0.3415 -0.1768 -339 -2603 -968
H 0.1081 0.3806 0.1900 132 194 -15
H 0.2712 0.3542 0.2699 1355 647 921
H 0.2677 0.1230 0.1917 558 -475 215
H 0.1733 -0.0479 0.0864 -1428 1218 -453
H -0.1002 0.0266 -0.0459 -709 456 -297
H 0.0645 -0.2296 -0.0406 274 -533 -51
H -0.2118 -0.0571 -0.2453 -165 -53 98
H -0.3117 -0.2075 -0.2486 145 316 97
H -0.2979 -0.1123 -0.0991 -159 255 102

# COC(=O)[C@@H]1[C@H]2CCC[C@H]21

Energy above the relaxed shape: 99.0 kJ/mol

22
positions, forces
C -0.3530 0.1594 0.0599 -3136 -1677 -869
O -0.2545 0.0639 0.0192 -390 14 -17
C -0.1278 0.1019 0.0431 91 20 15
O -0.0987 0.2071 0.0949 -28 24 10
C -0.0313 -0.0004 -0.0016 9 16 6
C 0.0950 -0.0129 0.0814 -25 12 -26
C 0.1671 -0.1456 0.0733 52 -2 4
C 0.1745 -0.1767 -0.0771 7 1 32
C 0.1777 -0.0394 -0.1461 -15 17 -27
C 0.1014 0.0521 -0.0528 -13 -24 22
H -0.4774 0.1017 0.0278 3966 1870 1036
H -0.3457 0.1781 0.1669 -242 -159 -50
H -0.3391 0.2532 0.0067 -234 -100 -128
H -0.0743 -0.0887 -0.0463 -9 -9 -2
H 0.0988 0.0469 0.1712 0 2 10
H 0.1181 -0.2249 0.1297 -9 -4 4
H 0.2675 -0.1329 0.1146 -30 -5 -15
H 0.2608 -0.2379 -0.1026 2 1 -1
H 0.0860 -0.2319 -0.1081 -16 -10 -8
H 0.2803 -0.0030 -0.1539 8 2 0
H 0.1360 -0.0425 -0.2468 7 -2 10
H 0.1098 0.1593 -0.0611 4 14 -7